Enthalpies of isomers, computed (isolated molecules, 298.15 K)

**C13H26N2OS2Si (±1.2 kJ/mol)**

isomer,ΔH relative to the lowest isomer listed (kJ/mol)
CC(C)C[Si](C)(C)O/N=C/[C@H]1C[C@H]2CSCN[C@H]2S1,0.0
CC(C)C[Si](C)(C)O/N=C\[C@H]1C[C@H]2CSCN[C@@H]2S1,2.4
CC(C)C[Si](C)(C)O/N=C\[C@H]1C[C@H]2CSCN[C@H]2S1,7.5
CC(C)C[Si](C)(C)O/N=C/[C@H]1C[C@@H]2CSCN[C@@H]2S1,12.2

**C7H12N2O (±1.9 kJ/mol)**

isomer,ΔH relative to the lowest isomer listed (kJ/mol)
Cc1ncc(CCCO)[nH]1,0.0
CC(C)[C@]1(C#N)CN[C@H]1O,94.0
CN(C)COc1cc[nH]c1,127.1
O/N=C/[C@H]1C[C@@H]2CCN[C@@H]21,253.1

**C10H15NO6 (±1.1 kJ/mol)**

isomer,ΔH relative to the lowest isomer listed (kJ/mol)
CO[C@]1(C=O)OC[C@@H](C(N)=O)CC[C@H]1C(=O)O,0.0
CO[C@]1(C=O)OC[C@H](C(N)=O)CC[C@H]1C(=O)O,4.9
CO[C@]1(C=O)OC[C@H](C(N)=O)CC[C@@H]1C(=O)O,5.5
CO[C@]1(C=O)OC[C@@H](C(N)=O)CC[C@@H]1C(=O)O,14.2

**C9H11F3 (±0.9 kJ/mol)**

isomer,ΔH relative to the lowest isomer listed (kJ/mol)
C#C[C@@H]1CC[C@@H](C(F)(F)F)CC1,0.0
C#C[C@@H]1CC[C@H](C(F)(F)F)CC1,9.9

**C13H14N2O4 (±1.2 kJ/mol)**

isomer,ΔH relative to the lowest isomer listed (kJ/mol)
C#C[C@]1(CO)CCc2noc(C=O)c2[C@@H]1NC(C)=O,0.0
C#C[C@]1(CO)CCc2noc(C=O)c2[C@H]1NC(C)=O,23.5

**C11H13FSSi (±1 kJ/mol)**

isomer,ΔH relative to the lowest isomer listed (kJ/mol)
C=C[C@H]([SiH3])S/C=C/c1ccc(F)cc1,0.0
C=C[C@H]([SiH3])S/C=C\c1ccc(F)cc1,1.8